Computed positions (nm), relaxed molecules. Atoms in the order of the SMILES, hydrogens last

{"atoms": ["C", "C", "C", "C", "C", "N", "C", "F", "H", "H", "H", "H", "H", "H"],
 "positions": [[-0.0432, -0.1142, 0.1686], [-0.0086, -0.0348, 0.0466], [-0.0787, 0.0772, 0.0049], [-0.0397, 0.1452, -0.1104], [0.0695, 0.0983, -0.1808], [0.1396, -0.0099, -0.143], [0.0994, -0.0703, -0.0347], [0.1701, -0.1779, 0.0018], [-0.0661, -0.2174, 0.1425], [-0.1295, -0.071, 0.2187], [0.0402, -0.1165, 0.2386], [-0.1638, 0.1111, 0.0625], [-0.0931, 0.2326, -0.1444], [0.1037, 0.1474, -0.2708]]}

SMILES: Cc1cccnc1F

{"atoms": ["O", "N", "O", "C", "C", "C", "C", "C", "N", "C", "O", "C", "C", "H", "H", "H", "H", "H", "H", "H", "H"],
 "positions": [[0.3699, 0.0861, -0.2387], [0.3581, 0.0013, -0.1514], [0.446, -0.0771, -0.1184], [0.2296, -0.0072, -0.0813], [0.1293, 0.0825, -0.1138], [0.008, 0.0741, -0.0466], [-0.0123, -0.0228, 0.0512], [-0.1431, -0.0351, 0.1256], [-0.2384, 0.0674, 0.0887], [-0.3498, 0.0282, 0.0445], [-0.447, 0.1132, 0.0085], [0.091, -0.1118, 0.0816], [0.2127, -0.1048, 0.0158], [0.147, 0.157, -0.1897], [-0.0715, 0.1435, -0.0696], [-0.1831, -0.1361, 0.1099], [-0.1225, -0.0252, 0.2324], [-0.3801, -0.0755, 0.0308], [-0.4134, 0.2022, 0.0248], [0.076, -0.1873, 0.1575], [0.2935, -0.1727, 0.0382]]}

SMILES: O=[N+]([O-])c1ccc(C/N=C/O)cc1

{"atoms": ["C", "P", "C", "O", "C", "C", "C", "C", "C", "C", "C", "C", "C", "O", "C", "H", "H", "H", "H", "H", "H", "H", "H", "H", "H", "H", "H", "H"],
 "positions": [[0.2596, -0.1707, -0.2079], [0.213, -0.0062, -0.1511], [0.2037, 0.0937, -0.3006], [0.3016, 0.049, -0.0469], [0.0422, -0.0228, -0.095], [-0.0605, -0.072, -0.1761], [-0.1894, -0.0819, -0.1254], [-0.2168, -0.0432, 0.0053], [-0.1149, 0.006, 0.0871], [-0.1418, 0.0468, 0.2241], [-0.063, 0.0967, 0.3235], [-0.1482, 0.1168, 0.4365], [-0.272, 0.0777, 0.3974], [-0.2703, 0.0348, 0.2685], [0.0148, 0.0158, 0.0356], [0.1904, -0.2082, -0.2832], [0.2599, -0.238, -0.1225], [0.36, -0.1662, -0.2499], [0.1359, 0.0502, -0.3739], [0.3034, 0.1018, -0.3436], [0.1687, 0.1931, -0.2736], [-0.0406, -0.1024, -0.278], [-0.2691, -0.1199, -0.1878], [-0.3171, -0.0511, 0.0444], [0.0425, 0.1167, 0.3172], [-0.121, 0.1552, 0.5331], [-0.3674, 0.0745, 0.4466], [0.0961, 0.0536, 0.0962]]}

SMILES: CP(C)(=O)c1cccc(-c2ccco2)c1

{"atoms": ["C", "C", "C", "C", "O", "N", "C", "C", "C", "O", "C", "H", "H", "H", "H", "H", "H", "H", "H", "H", "H", "H", "H", "H"],
 "positions": [[0.0017, 0.1803, -0.2861], [-0.0339, 0.2181, -0.1774], [-0.0756, 0.2609, -0.0441], [-0.03, 0.1641, 0.0651], [0.0547, 0.1991, 0.1459], [-0.0874, 0.0414, 0.069], [-0.1796, -0.0107, -0.0302], [-0.0361, -0.0518, 0.1683], [0.0938, -0.1164, 0.126], [0.0694, -0.1957, 0.0117], [0.1886, -0.2512, -0.0389], [0.0335, 0.1481, -0.3821], [-0.0297, 0.3563, -0.0194], [-0.1838, 0.2738, -0.0413], [-0.2567, -0.0684, 0.0206], [-0.2277, 0.07, -0.0843], [-0.1283, -0.0753, -0.1012], [-0.0198, 0.0023, 0.2613], [-0.1118, -0.1285, 0.184], [0.1679, -0.0389, 0.104], [0.1322, -0.1786, 0.2078], [0.2367, -0.3155, 0.0354], [0.1627, -0.3104, -0.1261], [0.2592, -0.1727, -0.0681]]}

SMILES: C#CCC(=O)N(C)CCOC

{"atoms": ["C", "C", "C", "C", "C", "O", "O", "N", "C", "S", "H", "H", "H", "H", "H", "H", "H", "H", "H"],
 "positions": [[0.0331, -0.2093, 0.1444], [-0.0075, -0.178, 0.0212], [-0.143, -0.2143, -0.0314], [0.0835, -0.1032, -0.0733], [0.0259, 0.0326, -0.1056], [-0.0514, 0.0573, -0.193], [0.0734, 0.1233, -0.0148], [0.0195, 0.2532, -0.0353], [0.0564, 0.3267, 0.062], [0.0105, 0.4943, 0.0699], [-0.0316, -0.2631, 0.2122], [0.1315, -0.182, 0.18], [-0.2014, -0.2663, 0.0442], [-0.134, -0.2786, -0.1192], [-0.1976, -0.1255, -0.0634], [0.0913, -0.1568, -0.1678], [0.1824, -0.092, -0.0294], [0.1172, 0.2901, 0.144], [-0.058, 0.4917, -0.0453]]}

SMILES: C=C(C)CC(=O)O/N=C/S

{"atoms": ["C", "C", "C", "O", "C", "C", "S", "C", "O", "C", "O", "O", "H", "H", "H", "H", "H", "H", "H", "H", "H", "H"],
 "positions": [[0.1963, -0.2782, 0.0487], [0.1948, -0.1453, 0.0425], [0.0793, -0.0642, 0.0905], [0.0139, 0.0029, -0.0189], [-0.0748, -0.0712, -0.0881], [-0.1901, -0.017, -0.1283], [-0.2453, 0.1403, -0.0667], [-0.1342, 0.2458, -0.1603], [-0.2038, 0.1522, 0.0762], [0.1206, 0.0459, 0.1885], [0.2235, 0.0381, 0.2502], [0.0353, 0.146, 0.2031], [0.2804, -0.3353, 0.0123], [0.114, -0.3332, 0.0927], [0.2779, -0.0901, 0.0006], [0.0064, -0.1278, 0.1416], [-0.0465, -0.1737, -0.1102], [-0.2604, -0.0728, -0.1882], [-0.0317, 0.2184, -0.1367], [-0.1553, 0.2328, -0.2662], [-0.1551, 0.3479, -0.1295], [-0.0449, 0.1383, 0.1462]]}

SMILES: C=C[C@H](O/C=C\[S@](C)=O)C(=O)O